# Calculated conformers (isolated molecules, atoms numbered as in the SMILES, hydrogens last, from a machine-learned potential, ±0.4 kJ/mol)

## COC(C)(C)CS(C)(=O)=O

conformer,shape,relative energy (kJ/mol)
1,C1-O2-C3-C4 52°; O2-C3-C6-S7 -57°; C3-C6-S7-C8 75°,0.0
2,C1-O2-C3-C4 44°; O2-C3-C6-S7 169°; C3-C6-S7-C8 168°,5.0
3,C1-O2-C3-C4 56°; O2-C3-C6-S7 -180°; C3-C6-S7-C8 -178°,5.7
4,C1-O2-C3-C4 51°; O2-C3-C6-S7 169°; C3-C6-S7-C8 -88°,7.2
5,C1-O2-C3-C4 166°; O2-C3-C6-S7 174°; C3-C6-S7-C8 -86°,9.3

## CCOCCc1ncn(C)n1

conformer,shape,relative energy (kJ/mol)
1,C1-C2-O3-C4 -179°; C2-O3-C4-C5 -173°; O3-C4-C5-C6 66°; C4-C5-C6-N7 54°,0.0
2,C1-C2-O3-C4 173°; C2-O3-C4-C5 67°; O3-C4-C5-C6 54°; C4-C5-C6-N7 67°,2.2
3,C1-C2-O3-C4 178°; C2-O3-C4-C5 81°; O3-C4-C5-C6 -179°; C4-C5-C6-N7 70°,4.2
4,C1-C2-O3-C4 72°; C2-O3-C4-C5 170°; O3-C4-C5-C6 -179°; C4-C5-C6-N7 60°,4.9
5,C1-C2-O3-C4 77°; C2-O3-C4-C5 177°; O3-C4-C5-C6 179°; C4-C5-C6-N7 -64°,4.9

## CS(=O)(=O)c1ccc(O)cn1

conformer,shape,relative energy (kJ/mol)
1,C1-S2-C5-C6 -131°; C7-C8-O9-H17 -179°,0.0
2,C1-S2-C5-C6 132°; C7-C8-O9-H17 1°,0.9